## Enthalpies of isomers (computed, gas phase, 298.15 K)

### C8H10O3 (±0.9 kJ/mol)

isomer              enthalpy above the lowest of these (kJ/mol)
C#CC/C=C\OCCC(=O)O  3.8
C#CC/C=C/OCCC(=O)O  0.0

### C14H14N4O3 (±1.3 kJ/mol)

isomer                                   enthalpy above the lowest of these (kJ/mol)
N/C(=C/c1ccoc1)c1cnc(C(=O)C2CC2)c(NO)n1  20.3
N/C(=C\c1ccoc1)c1cnc(C(=O)C2CC2)c(NO)n1  0.0

### C10H15N3O3S (±3 kJ/mol)

isomer                                        enthalpy above the lowest of these (kJ/mol)
O=S(=O)(N[C@H]1C[C@H]2CCC[C@H]2C1)c1ncon1     189.7
CCO[C@@]1(C#N)CCC[C@@H](S(N)(=O)=O)[C@H]1C#N  89.6
CS(=O)(=O)[C@@]1(CN)NCCc2c(O)ccnc21           48.2
CC(=O)N[C@@H]1CC[C@H](S(=O)(=O)c2cn[nH]c2)C1  44.2
Cc1nc(N)ccc1NS(=O)(=O)[C@@H]1CCCO1            36.1
CN(C)CNS(=O)(=O)c1cccc(C(N)=O)c1              34.9
COc1ncnc2c1[C@@H](S(N)(=O)=O)[C@H](C)CC2      2.8
CC(=O)Nc1cccc(S(=O)(=O)NCCN)c1                0.0

### C7H10O5S (±1 kJ/mol)

isomer                                 enthalpy above the lowest of these (kJ/mol)
CS(=O)(=O)[C@@H]1CC[C@H](C(=O)O)C1=O   4.1
CS(=O)(=O)[C@@H]1CC[C@@H](C(=O)O)C1=O  0.0

### C11H21FN5O2PS2 (±1.3 kJ/mol)

isomer                                                      enthalpy above the lowest of these (kJ/mol)
C[P@@](CN)[C@](C)(CF)[C@]1(N)C[C@@H](NS(=O)(=O)c2csnn2)C1   15.6
C[P@@](CN)[C@@](C)(CF)[C@]1(N)C[C@H](NS(=O)(=O)c2csnn2)C1   13.5
C[P@@](CN)[C@@](C)(CF)[C@]1(N)C[C@@H](NS(=O)(=O)c2csnn2)C1  11.8
C[P@@](CN)[C@](C)(CF)[C@]1(N)C[C@H](NS(=O)(=O)c2csnn2)C1    0.0

### C10H9ClO (±2 kJ/mol)

isomer                      enthalpy above the lowest of these (kJ/mol)
O=Cc1c(Cl)cccc1C1CC1        23.5
C=C[C@@H](C=O)c1ccc(Cl)cc1  0.0

### C18H29N (±1.2 kJ/mol)

isomer                                      enthalpy above the lowest of these (kJ/mol)
CC(C)c1ccccc1[C@@H](C)[C@H]1CCCC[C@@H]1CN   6.2
CC(C)c1ccccc1[C@@H](C)[C@@H]1CCCC[C@H]1CN   2.2
CC(C)c1ccccc1[C@@H](C)[C@@H]1CCCC[C@@H]1CN  0.4
CC(C)c1ccccc1[C@@H](C)[C@H]1CCCC[C@H]1CN    0.0

### C16H19NO3S (±1.3 kJ/mol)

isomer                                   enthalpy above the lowest of these (kJ/mol)
O=Cc1c(/N=C\[C@@]2(CCO)CCCS2)ccc2c1CCO2  26.0
O=Cc1c(/N=C/[C@@]2(CCO)CCCS2)ccc2c1CCO2  0.0